## Reaction thermochemistry (computed, isolated molecules, 298.15 K, ±0.6 kcal/mol)

reaction: ΔH (kcal/mol) | ΔG (kcal/mol)
ONC1CCCCCC1 + chlorine, ClCl → ONC1CCCC(Cl)CC1 + hydrogen chloride, Cl: -32.3 | -31.7
ONC1CCCCCC1 + chlorine, ClCl → ONC1(Cl)CCCCCC1 + hydrogen chloride, Cl: -36.1 | -34.8
C=CC(Cl)S(C)=O + chlorine, ClCl → C=CC(Cl)S(=O)CCl + hydrogen chloride, Cl: -23.8 | -23.3
C=CC(Cl)S(C)=O + hydrogen chloride, Cl → CC(Cl)C(Cl)S(C)=O: -16.1 | -5.3
CCc1cncc(OC(C)=O)c1 + chlorine, ClCl → CC(=O)Oc1cncc(CCCl)c1 + hydrogen chloride, Cl: -28.8 | -28.2
CCc1cncc(OC(C)=O)c1 + nitric acid, O[N+](=O)[O-] → CCc1cc(OC(C)=O)cnc1[N+](=O)[O-] + water, O: -27.4 | -25.8